Enthalpies of homolysis (calculated, gas phase, 298.15 K, from a machine-learned potential, ±1.9 kJ/mol):

**COc1cncc(F)c1**

bond: radicals formed; enthalpy of homolysis (kJ/mol)
C-O: [CH3] + [O]c1cncc(F)c1; 277.0
C-H: [CH2]Oc1cncc(F)c1 + [H]; 410.9
C-O: C[O] + Fc1c[c]cnc1; 424.9
C-H: COc1[c]ncc(F)c1 + [H]; 446.3
C-H: COc1cn[c]c(F)c1 + [H]; 455.6
C-H: COc1[c]c(F)cnc1 + [H]; 481.7
C-F: COc1c[c]cnc1 + [F]; 523.3

**OCC1CCC1**

C-C: [CH2]O + [CH]1CCC1; 365.1
C-O: [OH] + [CH2]C1CCC1; 389.5
C-H: O[CH]C1CCC1 + [H]; 392.6
C-H: OC[C]1CCC1 + [H]; 414.1
C-H: OCC1C[CH]C1 + [H]; 417.4
C-H: OCC1[CH]CC1 + [H]; 418.8
O-H: [O]CC1CCC1 + [H]; 436.2

**N#Cc1cocc1O**

O-H: N#Cc1cocc1[O] + [H]; 352.6
C-O: N#Cc1[c]coc1 + [OH]; 482.2
C-H: N#Cc1[c]occ1O + [H]; 505.0
C-H: N#Cc1co[c]c1O + [H]; 513.4
C-C: [C]#N + Oc1[c]coc1; 591.2

**CN=C(CF)OC**

C-O: CN=C([O])CF + [CH3]; 299.4
C-N: [CH3] + COC(=[N])CF; 333.3
C-H: [CH2]N=C(CF)OC + [H]; 379.9
C-C: CN=[C]OC + [CH2]F; 382.3
C-H: CN=C([CH]F)OC + [H]; 385.4
C-O: CN=[C]CF + C[O]; 394.5
C-H: [CH2]OC(CF)=NC + [H]; 414.3
C-F: [CH2]C(=NC)OC + [F]; 425.3

**C#CC=CCC(C)(C)C**

C-C: C#CC=C[CH2] + C[C](C)C; 288.2
C-H: C#CC=C[CH]C(C)(C)C + [H]; 342.2
C-C: C#CC=CC[C](C)C + [CH3]; 366.2
C-H: C#CC=CCC([CH2])(C)C + [H]; 427.3
C-H: C#C[C]=CCC(C)(C)C + [H]; 427.7
C-C: [CH]=CC#C + [CH2]C(C)(C)C; 437.4
C-H: C#CC=[C]CC(C)(C)C + [H]; 456.5
C-H: [C]#CC=CCC(C)(C)C + [H]; 541.9
C-C: [C]#C + [CH]=CCC(C)(C)C; 582.7

**COC(O)CC#N**

C-C: CO[CH]O + [CH2]C#N; 344.4
C-O: [CH3] + N#CCC([O])O; 361.1
C-O: C[O] + N#CC[CH]O; 381.9
C-H: COC(O)[CH]C#N + [H]; 403.2
C-H: CO[C](O)CC#N + [H]; 408.0
C-H: [CH2]OC(O)CC#N + [H]; 408.9
C-O: CO[CH]CC#N + [OH]; 416.9
O-H: COC([O])CC#N + [H]; 453.3
C-C: [CH2]C(O)OC + [C]#N; 508.5

**CC1CCNCO1**

C-C: [CH3] + [CH]1CCNCO1; 371.0
C-H: C[C]1CCNCO1 + [H]; 396.4
C-H: CC1C[CH]NCO1 + [H]; 398.2
C-H: CC1CCN[CH]O1 + [H]; 405.2
N-H: CC1CC[N]CO1 + [H]; 412.8
C-H: CC1[CH]CNCO1 + [H]; 423.5
C-H: [CH2]C1CCNCO1 + [H]; 430.1

**N#CCC=CC(N)=O**

C-H: N#C[CH]C=CC(N)=O + [H]; 338.0
C-C: [CH2]C#N + [CH]=CC(N)=O; 395.8
C-N: N#CCC=C[C]=O + [NH2]; 417.1
C-C: [CH]=CCC#N + N[C]=O; 422.3
C-C: [C]#N + [CH2]C=CC(N)=O; 435.5
C-H: N#CC[C]=CC(N)=O + [H]; 464.9
C-H: N#CCC=[C]C(N)=O + [H]; 466.3
N-H: N#CCC=CC([NH])=O + [H]; 472.1